**Geometry, calculated (isolated molecules, Å, at the energy minimum)**

46
C17H22N4O3
H 2.088 4.983 1.340
C -0.561 0.123 0.910
H -1.589 2.477 -1.021
C 0.825 3.233 1.396
O 1.418 -2.476 -1.757
H 1.435 2.005 -1.047
H -0.441 3.791 -1.043
C -1.777 -6.206 -1.713
H 1.612 2.529 1.111
C 0.295 -0.387 -0.209
H 1.098 -4.871 -2.421
H -1.194 -1.701 1.792
O -0.235 -1.748 -0.395
C 0.353 -2.632 -1.204
O 2.728 -0.321 -0.752
N -1.172 -0.697 1.796
C 0.428 1.876 -1.448
H -2.277 -7.151 -1.878
H 2.607 -1.100 -1.308
C -1.751 -3.985 -0.838
C -0.579 2.762 -0.713
C -0.891 1.387 1.348
H -0.011 3.981 3.244
H 0.478 2.217 -2.484
C 1.768 -0.403 0.261
H 1.911 0.471 0.892
C 0.773 3.294 2.919
N -1.857 -0.012 2.717
H -2.217 -3.157 -0.325
H -3.428 -5.324 -0.659
H -1.286 3.419 1.189
C -0.459 -3.867 -1.342
H 0.558 2.323 3.361
C 0.079 0.388 -1.503
H -0.970 0.268 -1.784
N -1.687 1.251 2.451
H 1.410 4.574 -0.230
C -0.517 2.734 0.818
C 0.097 -4.953 -2.019
H 0.687 -0.087 -2.270
C -2.423 -5.182 -1.028
H 1.902 -1.288 0.895
C 1.199 4.603 0.838
H 0.390 5.317 1.006
N -0.539 -6.108 -2.206
H 1.722 3.651 3.316
SMILES: CC(C)[C@H]1CCC[C@](CO)(OC(=O)c2cccnc2)c2[nH]nnc21

35
C12H16N4O3
H -1.297 -0.810 -0.601
C 1.117 -0.213 1.758
C -3.627 1.480 -5.554
H 1.479 -2.067 2.749
C 1.262 -0.127 0.235
H 2.272 0.210 0.011
N -2.344 -0.066 -2.613
O 1.491 0.994 2.372
H 1.158 -1.133 -0.176
C 0.248 0.811 -0.391
O -3.638 -0.381 -4.479
H 2.441 1.082 2.211
O 3.894 -0.249 1.914
C 4.001 -2.380 2.988
H 0.635 1.549 -1.079
C -1.098 0.238 -0.794
N -1.661 0.771 -1.978
H -2.306 2.567 -4.084
H 3.336 -3.198 3.254
H 4.763 -2.741 2.302
H -3.868 2.169 -6.346
C -0.982 1.206 0.360
C -0.331 -0.475 2.136
H 4.503 -2.016 3.882
N 1.936 -1.315 2.264
H -0.390 -0.653 3.211
H -1.367 2.192 0.140
H -0.667 -1.381 1.626
N -4.111 0.262 -5.612
C -2.884 0.480 -3.782
C -2.830 1.688 -4.406
H -0.961 1.538 2.449
C -1.205 0.721 1.772
H -2.256 0.471 1.922
C 3.286 -1.223 2.340
SMILES: CC(=O)N[C@]1(O)CC[C@H]2[C@@H](C1)[C@@H]2/N=N/c1ccno1

31
C9H17BO4
H -0.725 -2.039 0.611
O -1.530 2.442 2.363
C -1.846 -0.629 -1.427
H -1.045 -3.233 -1.321
C -0.337 -2.577 -1.830
H 0.099 4.115 2.757
C 1.796 1.310 0.731
O 2.189 0.328 1.697
H 2.134 1.000 -0.257
H -0.936 -0.130 1.940
H -0.568 -2.588 -2.896
H -0.165 1.623 -0.150
C -0.418 -1.149 -1.283
H 2.274 2.244 1.009
O 0.539 3.497 2.168
B -0.267 2.454 1.837
H -1.934 0.401 -1.075
H 0.479 0.771 -1.841
C 1.234 -0.662 1.676
H -2.546 -1.244 -0.858
C -0.117 -0.073 1.225
C 0.555 -0.287 -2.082
C -0.100 -1.232 0.207
H 1.581 -0.609 -1.910
H -2.056 1.693 2.085
H 0.665 -2.983 -1.691
C 0.263 1.361 0.822
H 0.338 -0.395 -3.146
H 1.312 -1.238 2.595
H -2.154 -0.653 -2.472
O 1.286 -1.515 0.515
SMILES: CC(C)(C)[C@H]1O[C@H]2OC[C@H](B(O)O)[C@H]21

31
C9H17BO4
H 1.858 2.691 -1.607
H -3.045 -0.574 -1.546
C -2.026 -0.750 -1.207
B 0.174 -1.517 1.880
C 1.666 0.171 -0.704
C 0.641 1.281 -0.505
H 0.160 3.162 -1.490
O 1.234 -2.365 1.794
C -0.930 -1.559 0.761
C -0.648 -2.394 -0.486
H -2.326 0.131 0.850
H 0.788 1.255 1.672
O -1.095 0.128 -1.856
H -0.691 -0.164 3.000
H 1.633 -0.583 0.079
H 2.668 0.602 -0.697
H 1.807 -2.306 2.562
O 0.079 -0.733 2.998
H 0.297 -2.128 -0.956
H 1.815 2.445 0.881
H -1.421 1.723 -0.563
C 0.837 1.963 0.846
C 0.835 2.315 -1.620
C -1.562 -0.277 0.192
H -0.667 -3.464 -0.301
H 0.082 2.736 1.006
C -0.807 0.814 -0.614
H 0.641 1.869 -2.595
H -1.774 -2.060 1.257
O -1.738 -2.089 -1.367
H 1.515 -0.320 -1.664
SMILES: CC(C)(C)[C@H]1O[C@H]2OC[C@@H](B(O)O)[C@H]21

23
C7H11O3PS
P 1.596 0.385 0.754
C -0.611 1.699 1.107
H 0.432 -2.531 -0.744
O 0.566 1.182 1.723
H 0.444 0.613 -2.804
H -0.372 2.220 0.177
O 0.705 -0.977 0.522
H -1.314 0.895 0.893
H 1.614 -1.635 2.824
H 3.096 -1.036 3.606
C -0.493 0.209 -2.452
O 2.628 -0.091 1.875
H 1.492 -1.269 -1.384
S -2.196 -1.195 -1.173
C -1.773 0.662 -2.875
H -1.055 2.400 1.806
C 0.575 -1.456 -0.821
C -2.789 -0.013 -2.259
H -1.932 1.445 -3.599
H -3.849 0.118 -2.392
H 1.599 -0.075 3.678
C -0.562 -0.800 -1.531
C 2.197 -0.750 3.071
SMILES: COP(OC)OCc1cccs1